Reaction energies (calculated, isolated molecules, 298.15 K, ±0.03 eV)

reaction: ΔH (eV)
CCC(=O)Cc1ccccc1 + O → CCC(O)(O)Cc1ccccc1: -0.270
CCC(=O)Cc1ccccc1 + ClCl → CCC(=O)Cc1ccccc1Cl + Cl: -1.283
CCC(=O)Cc1ccccc1 + C → CC + CC(=O)Cc1ccccc1: 0.135
CCC(=O)Cc1ccccc1 + CN → CCC(Cc1ccccc1)=NC + O: 0.036
CCC(=O)Cc1ccccc1 + ClCl → CCC(=O)Cc1cccc(Cl)c1 + Cl: -1.277
CCC(=O)Cc1ccccc1 + NO → CCC(Cc1ccccc1)=NO + O: -0.461
CCC(=O)Cc1ccccc1 + O[N+](=O)[O-] → CCC(=O)Cc1ccccc1[N+](=O)[O-] + O: -1.277
CCC(=O)Cc1ccccc1 + CO → CCC(O)(Cc1ccccc1)OC: -0.420